## Bond dissociation enthalpies, computed (isolated molecules, 298.15 K, machine-learned potential, ±0.02 eV)

### COC(C)CC=O

bond: radicals formed; bond dissociation enthalpy (eV)
C-H: [CH2]C(CC=O)OC + [H]; 4.420
C-H: [CH2]OC(C)CC=O + [H]; 4.136
C-H: CO[C](C)CC=O + [H]; 4.107
C-H: COC(C)[CH]C=O + [H]; 3.964
C-H: COC(C)C[C]=O + [H]; 3.872
C-C: CO[CH]CC=O + [CH3]; 3.720
C-O: C[O] + C[CH]CC=O; 3.720
C-C: [CH2]C(C)OC + [CH]=O; 3.665
C-O: [CH3] + CC([O])CC=O; 3.631
C-C: C[CH]OC + [CH2]C=O; 3.401

### COC(CC=O)CCO

O-H: COC(CC=O)CC[O] + [H]; 4.556
C-H: COC([CH]CO)CC=O + [H]; 4.296
C-H: [CH2]OC(CC=O)CCO + [H]; 4.090
C-O: [CH2]CC(CC=O)OC + [OH]; 4.076
C-H: CO[C](CC=O)CCO + [H]; 4.063
C-H: COC(C[CH]O)CC=O + [H]; 4.049
C-H: COC([CH]C=O)CCO + [H]; 3.979
C-H: COC(C[C]=O)CCO + [H]; 3.831
C-C: [CH2]C(CC=O)OC + [CH2]O; 3.767
C-C: CO[CH]CC=O + [CH2]CO; 3.712
C-O: C[O] + O=CC[CH]CCO; 3.629
C-O: [CH3] + [O]C(CC=O)CCO; 3.561
C-C: [CH2]C(CCO)OC + [CH]=O; 3.549
C-C: CO[CH]CCO + [CH2]C=O; 3.362